Relaxed molecules: computed positions (Å); atoms in the order of the SMILES, hydrogens last

atom  x (Å)  y (Å)  z (Å)
F1    -0.28  2.22   1.09
C2    1.00   1.75   0.92
O3    1.08   0.44   1.36
Si4   0.11   -0.77  0.87
O5    0.17   -0.74  -0.80
C6    -0.83  -1.04  -1.63
F7    -1.45  -2.17  -1.28
F8    -0.36  -1.19  -2.86
F9    -1.75  -0.08  -1.66
H10   1.66   2.36   1.52
H11   1.22   1.82   -0.15
H12   -1.29  -0.61  1.28
H13   0.73   -2.00  1.36

Bonds of each atom but hydrogen, with their lengths:
F1: C2 1.37
C2: F1 1.37, O3 1.38, H10 1.08, H11 1.09
O3: C2 1.38, Si4 1.63
Si4: O3 1.63, O5 1.67, H12 1.47, H13 1.46
O5: Si4 1.67, C6 1.33
C6: O5 1.33, F7 1.34, F8 1.33, F9 1.33
F7: C6 1.34
F8: C6 1.33
F9: C6 1.33

SMILES: FCO[SiH2]OC(F)(F)F

---

atom  x (Å)  y (Å)  z (Å)
C1    2.02   0.60   -2.21
C2    1.28   -0.10  -1.34
C3    0.21   0.51   -0.57
C4    -0.60  -0.14  0.28
C5    -0.54  -1.64  0.50
C6    0.62   -2.02  1.30
N7    1.55   -2.31  1.92
C8    -1.70  0.55   1.02
N9    -1.55  1.90   1.20
O10   -2.68  -0.06  1.40
H11   2.82   0.14   -2.77
H12   1.85   1.65   -2.36
H13   1.49   -1.15  -1.19
H14   0.06   1.57   -0.73
H15   -0.50  -2.17  -0.45
H16   -1.45  -1.94  1.01
H17   -2.25  2.33   1.79
H18   -0.64  2.30   1.20

Bonds of each atom but hydrogen, with their lengths:
C1: C2 1.34, H11 1.08, H12 1.07
C2: C1 1.34, C3 1.45, H13 1.08
C3: C2 1.45, C4 1.34, H14 1.08
C4: C3 1.34, C5 1.52, C8 1.49
C5: C4 1.52, C6 1.46, H15 1.09, H16 1.09
C6: C5 1.46, N7 1.15
N7: C6 1.15
C8: C4 1.49, N9 1.37, O10 1.22
N9: C8 1.37, H17 1.01, H18 0.99
O10: C8 1.22

Double bonds: C1=C2, C3=C4, C8=O10
Triple bond: C6#N7

SMILES: C=C/C=C(\CC#N)C(N)=O

---

atom  x (Å)  y (Å)  z (Å)
C1    2.06   0.18   -3.44
C2    2.06   0.08   -1.94
O3    3.04   0.35   -1.27
N4    0.88   -0.34  -1.39
C5    0.67   -0.27  0.05
C6    -0.19  -1.42  0.55
C7    -0.50  -2.51  -0.25
C8    -1.27  -3.56  0.26
C9    -1.73  -3.52  1.57
C10   -1.41  -2.44  2.38
C11   -0.64  -1.39  1.87
C12   0.13   1.10   0.43
C13   1.02   2.11   0.78
C14   0.55   3.40   1.05
C15   -0.81  3.66   0.97
Cl16  -1.39  5.25   1.32
C17   -1.71  2.66   0.62
C18   -1.23  1.39   0.35
H19   2.99   -0.24  -3.82
H20   1.22   -0.32  -3.91
H21   2.04   1.23   -3.72
H22   0.06   -0.34  -1.98
H23   1.67   -0.36  0.48
H24   -0.13  -2.57  -1.26
H25   -1.50  -4.40  -0.38
H26   -2.33  -4.34  1.96
H27   -1.75  -2.40  3.40
H28   -0.41  -0.55  2.50
H29   2.07   1.90   0.82
H30   1.24   4.19   1.33
H31   -2.76  2.89   0.56
H32   -1.94  0.60   0.09

Bonds of each atom but hydrogen, with their lengths:
C1: C2 1.50, H19 1.09, H20 1.08, H21 1.09
C2: C1 1.50, O3 1.22, N4 1.37
O3: C2 1.22
N4: C2 1.37, C5 1.46, H22 1.01
C5: N4 1.46, C6 1.52, C12 1.52, H23 1.09
C6: C5 1.52, C7 1.39, C11 1.39
C7: C6 1.39, C8 1.40, H24 1.08
C8: C7 1.40, C9 1.39, H25 1.08
C9: C8 1.39, C10 1.39, H26 1.09
C10: C9 1.39, C11 1.40, H27 1.08
C11: C6 1.39, C10 1.40, H28 1.07
C12: C5 1.52, C13 1.39, C18 1.39
C13: C12 1.39, C14 1.40, H29 1.07
C14: C13 1.40, C15 1.39, H30 1.09
C15: C14 1.39, Cl16 1.73, C17 1.39
Cl16: C15 1.73
C17: C15 1.39, C18 1.38, H31 1.08
C18: C12 1.39, C17 1.38, H32 1.09

Double bond: C2=O3
Aromatic bonds: C6:C7, C6:C11, C7:C8, C8:C9, C9:C10, C10:C11, C12:C13, C12:C18, C13:C14, C14:C15, C15:C17, C17:C18

SMILES: CC(=O)N[C@H](c1ccccc1)c1ccc(Cl)cc1

---

atom  x (Å)  y (Å)  z (Å)
C1    -1.05  2.28   2.18
C2    -0.60  1.03   2.06
C3    -0.49  0.42   0.69
O4    0.80   -0.19  0.55
C5    1.06   -0.77  -0.63
C6    0.26   -0.84  -1.70
S7    0.86   -1.73  -3.10
C8    0.55   -0.43  -4.30
O9    -0.11  -2.81  -3.41
B10   -0.20  0.20   3.33
O11   -0.62  0.64   4.55
O12   0.55   -0.94  3.27
H13   -1.31  2.88   1.32
H14   -1.18  2.72   3.15
H15   -0.61  1.17   -0.09
H16   -1.25  -0.36  0.55
H17   2.05   -1.20  -0.65
H18   -0.76  -0.47  -1.74
H19   -0.51  -0.18  -4.28
H20   1.17   0.43   -4.07
H21   0.81   -0.84  -5.28
H22   -0.29  0.09   5.26
H23   0.87   -1.10  2.38

Bonds of each atom but hydrogen, with their lengths:
C1: C2 1.33, H13 1.08, H14 1.07
C2: C1 1.33, C3 1.50, B10 1.57
C3: C2 1.50, O4 1.43, H15 1.09, H16 1.10
O4: C3 1.43, C5 1.34
C5: O4 1.34, C6 1.34, H17 1.08
C6: C5 1.34, S7 1.76, H18 1.09
S7: C6 1.76, C8 1.80, O9 1.48
C8: S7 1.80, H19 1.09, H20 1.08, H21 1.09
O9: S7 1.48
B10: C2 1.57, O11 1.36, O12 1.37
O11: B10 1.36, H22 0.96
O12: B10 1.37, H23 0.96

Double bonds: C1=C2, C5=C6, S7=O9

SMILES: C=C(CO/C=C/[S@](C)=O)B(O)O

---

atom  x (Å)  y (Å)  z (Å)
C1    -2.83  0.11   -0.95
C2    -1.82  -0.54  -1.53
C3    -0.43  -0.01  -1.64
C4    0.63   -0.92  -1.03
Br5   0.81   -2.55  -2.12
C6    0.36   -1.35  0.40
C7    0.29   -0.17  1.37
C8    1.55   0.64   1.41
C9    1.54   2.07   1.72
O10   1.70   1.62   0.37
H11   -2.68  1.10   -0.52
H12   -3.82  -0.30  -0.90
H13   -2.00  -1.52  -1.96
H14   -0.17  0.15   -2.69
H15   -0.36  0.96   -1.15
H16   1.61   -0.45  -1.12
H17   1.15   -2.03  0.72
H18   -0.57  -1.90  0.44
H19   -0.55  0.49   1.12
H20   0.10   -0.56  2.38
H21   2.46   0.09   1.61
H22   0.60   2.55   1.93
H23   2.42   2.53   2.15

Bonds of each atom but hydrogen, with their lengths:
C1: C2 1.33, H11 1.09, H12 1.07
C2: C1 1.33, C3 1.49, H13 1.09
C3: C2 1.49, C4 1.52, H14 1.09, H15 1.09
C4: C3 1.52, Br5 1.97, C6 1.52, H16 1.09
Br5: C4 1.97
C6: C4 1.52, C7 1.53, H17 1.09, H18 1.08
C7: C6 1.53, C8 1.50, H19 1.10, H20 1.10
C8: C7 1.50, C9 1.46, O10 1.44, H21 1.08
C9: C8 1.46, O10 1.43, H22 1.08, H23 1.08
O10: C8 1.44, C9 1.43

Double bond: C1=C2

SMILES: C=CC[C@H](Br)CC[C@@H]1CO1

---

atom  x (Å)  y (Å)  z (Å)
C1    -0.09  -0.51  3.23
S2    -0.70  0.18   1.70
O3    -2.06  -0.37  1.47
C4    0.43   -0.76  0.66
C5    1.91   -0.35  0.75
O6    2.74   -0.31  1.62
N7    1.92   -0.02  -0.57
C8    0.51   -0.33  -0.83
C9    -0.32  0.82   -1.29
C10   -1.68  0.53   -1.87
C11   -0.57  0.99   -2.77
H12   0.97   -0.29  3.32
H13   -0.65  -0.03  4.04
H14   -0.28  -1.58  3.23
H15   0.23   -1.82  0.83
H16   2.65   0.36   -1.15
H17   0.38   -1.18  -1.51
H18   -0.22  1.73   -0.71
H19   -1.98  -0.51  -1.91
H20   -2.47  1.22   -1.63
H21   -0.13  0.26   -3.43
H22   -0.61  1.99   -3.16

Bonds of each atom but hydrogen, with their lengths:
C1: S2 1.79, H12 1.09, H13 1.10, H14 1.09
S2: C1 1.79, O3 1.48, C4 1.80
O3: S2 1.48
C4: S2 1.80, C5 1.54, C8 1.55, H15 1.09
C5: C4 1.54, O6 1.20, N7 1.36
O6: C5 1.20
N7: C5 1.36, C8 1.47, H16 1.01
C8: C4 1.55, N7 1.47, C9 1.49, H17 1.10
C9: C8 1.49, C10 1.51, C11 1.51, H18 1.08
C10: C9 1.51, C11 1.50, H19 1.08, H20 1.08
C11: C9 1.51, C10 1.50, H21 1.08, H22 1.07

Double bonds: S2=O3, C5=O6

SMILES: C[S@](=O)[C@@H]1C(=O)N[C@@H]1C1CC1

---

atom  x (Å)  y (Å)  z (Å)
C1    -0.12  -2.75  -1.25
C2    1.08   -2.25  -0.99
C3    1.56   -0.91  -1.45
C4    1.85   0.05   -0.29
C5    0.60   0.36   0.50
O6    -0.30  1.10   -0.32
C7    -1.61  0.73   -0.32
C8    -2.37  1.55   -1.31
O9    -2.06  -0.14  0.38
S10   1.06   1.42   1.93
C11   -0.50  1.29   2.80
O12   2.05   0.62   2.70
H13   -0.84  -2.20  -1.85
H14   -0.43  -3.72  -0.88
H15   1.77   -2.83  -0.38
H16   0.83   -0.47  -2.13
H17   2.49   -1.03  -2.02
H18   2.27   0.98   -0.67
H19   2.57   -0.39  0.40
H20   0.11   -0.54  0.89
H21   -1.94  1.43   -2.30
H22   -3.41  1.24   -1.32
H23   -2.30  2.60   -1.05
H24   -1.29  1.74   2.21
H25   -0.70  0.25   3.01
H26   -0.36  1.85   3.73

Bonds of each atom but hydrogen, with their lengths:
C1: C2 1.33, H13 1.09, H14 1.08
C2: C1 1.33, C3 1.50, H15 1.09
C3: C2 1.50, C4 1.53, H16 1.09, H17 1.10
C4: C3 1.53, C5 1.51, H18 1.09, H19 1.09
C5: C4 1.51, O6 1.42, S10 1.84, H20 1.10
O6: C5 1.42, C7 1.36
C7: O6 1.36, C8 1.49, O9 1.20
C8: C7 1.49, H21 1.09, H22 1.09, H23 1.08
O9: C7 1.20
S10: C5 1.84, C11 1.79, O12 1.49
C11: S10 1.79, H24 1.08, H25 1.08, H26 1.09
O12: S10 1.49

Double bonds: C1=C2, C7=O9, S10=O12

SMILES: C=CCC[C@H](OC(C)=O)[S@@](C)=O

---

atom  x (Å)  y (Å)  z (Å)
C1    -2.27  -1.18  -3.29
C2    -2.02  -0.08  -2.86
C3    -1.68  1.23   -2.30
C4    -0.62  1.12   -1.19
C5    -1.11  0.31   -0.01
O6    -2.31  0.96   0.45
C7    -0.16  0.23   1.19
O8    0.04   1.53   1.73
C9    1.20   -0.46  1.03
C10   1.71   -0.78  2.43
C11   2.25   0.44   0.35
C12   1.04   -1.76  0.25
H13   -2.50  -2.14  -3.69
H14   -2.58  1.69   -1.90
H15   -1.31  1.87   -3.10
H16   0.27   0.65   -1.61
H17   -0.35  2.12   -0.85
H18   -1.35  -0.70  -0.34
H19   -2.82  0.32   0.96
H20   -0.71  -0.38  1.93
H21   -0.83  1.94   1.75
H22   1.04   -1.47  2.94
H23   2.70   -1.25  2.38
H24   1.80   0.13   3.03
H25   2.01   0.64   -0.69
H26   2.34   1.38   0.87
H27   3.21   -0.07  0.37
H28   1.98   -2.32  0.26
H29   0.27   -2.39  0.70
H30   0.76   -1.59  -0.79

Bonds of each atom but hydrogen, with their lengths:
C1: C2 1.21, H13 1.07
C2: C1 1.21, C3 1.46
C3: C2 1.46, C4 1.54, H14 1.09, H15 1.09
C4: C3 1.54, C5 1.51, H16 1.09, H17 1.09
C5: C4 1.51, O6 1.44, C7 1.53, H18 1.09
O6: C5 1.44, H19 0.96
C7: C5 1.53, O8 1.42, C9 1.53, H20 1.11
O8: C7 1.42, H21 0.96
C9: C7 1.53, C10 1.52, C11 1.54, C12 1.52
C10: C9 1.52, H22 1.09, H23 1.10, H24 1.09
C11: C9 1.54, H25 1.09, H26 1.08, H27 1.09
C12: C9 1.52, H28 1.09, H29 1.09, H30 1.09

Triple bond: C1#C2

SMILES: C#CCC[C@H](O)[C@H](O)C(C)(C)C